**Calculated geometry and vibrations (gas phase, Å, at the energy minimum)**

C=C(F)n1nnc(NB(O)OC)n1, C4H7BFN5O2

Vibrational wavenumbers, cm⁻¹: 32, 41, 44, 92, 100, 129, 162, 188, 250, 309, 345, 362, 423, 501, 553, 594, 624, 664, 671, 695, 713, 738, 777, 805, 869, 879, 970, 1012, 1057, 1106, 1151, 1194, 1216, 1222, 1240, 1281, 1308, 1397, 1416, 1451, 1457, 1495, 1511, 1516, 1545, 1640, 1750, 3050, 3126, 3150, 3199, 3308, 3640, 3711
Zero-point energy: 375 kJ/mol
Entropy at 298.15 K (vibrations below 60 cm^-1 counted as 60): 470.6 J/(mol K)
Rotational constants (GHz): 3.156, 0.323, 0.297

20
C=C(F)n1nnc(NB(O)OC)n1
H 2.036 -4.193 0.079
N 0.794 -1.917 0.859
N 0.066 -2.416 -0.121
H -1.290 0.886 -1.350
C 0.067 -3.790 -0.436
N -0.606 -1.507 -0.836
H 0.505 4.539 0.446
H 0.836 1.245 1.431
N 0.613 -0.625 0.814
C 1.102 -4.594 -0.272
B -0.297 2.087 0.100
H -1.152 4.601 1.067
N -0.666 0.854 -0.562
C -0.243 -0.391 -0.219
C -0.546 4.467 0.173
H -0.792 5.240 -0.548
F -1.112 -4.178 -0.891
O 0.526 2.124 1.175
O -0.832 3.213 -0.434
H 0.992 -5.646 -0.475

Cc1ccc(CB[Si](C)(C)C)cc1, C11H19BSi

Vibrational wavenumbers, cm⁻¹: 17, 25, 33, 64, 96, 106, 128, 147, 162, 170, 195, 201, 220, 261, 279, 319, 349, 388, 416, 463, 507, 546, 648, 650, 677, 696, 698, 710, 722, 734, 749, 796, 825, 829, 847, 854, 858, 870, 878, 964, 985, 996, 1014, 1039, 1064, 1065, 1132, 1143, 1158, 1202, 1215, 1245, 1279, 1280, 1289, 1328, 1345, 1418, 1441, 1458, 1461, 1462, 1469, 1472, 1479, 1486, 1497, 1500, 1543, 1614, 1656, 2564, 3020, 3022, 3024, 3038, 3076, 3101, 3102, 3103, 3106, 3109, 3110, 3112, 3129, 3139, 3170, 3172, 3188, 3191
Zero-point energy: 708 kJ/mol
Entropy at 298.15 K (vibrations below 60 cm^-1 counted as 60): 543.5 J/(mol K)
Rotational constants (GHz): 1.210, 0.401, 0.371

32
Cc1ccc(CB[Si](C)(C)C)cc1
H 2.674 1.512 -1.352
C 0.056 2.458 1.666
C -1.625 1.853 0.075
H 2.575 -0.372 0.461
Si 0.620 -2.003 -0.653
H 2.083 2.054 1.091
C 1.781 0.892 -1.358
H -2.059 2.793 3.285
C -0.364 -2.047 -2.253
H -3.296 2.389 2.093
H -2.533 3.974 2.071
H -0.909 -2.990 -2.333
H 0.339 2.866 2.628
C 1.043 1.999 0.801
H -2.666 1.789 -0.215
H 2.267 -3.599 0.319
C 1.689 -3.549 -0.605
H -1.210 -2.953 0.733
H -1.096 -1.241 -2.309
C -1.292 2.393 1.319
H -0.035 -2.105 1.742
C -0.574 -2.068 0.794
C 0.711 1.470 -0.450
C -2.354 2.912 2.245
H -0.924 0.975 -1.749
H 1.065 -4.443 -0.660
H 0.288 -1.968 -3.125
H -1.217 -1.186 0.811
H 2.391 -3.582 -1.439
H 1.393 0.783 -2.368
C -0.645 1.391 -0.790
B 1.825 -0.397 -0.473

C=C[C@@H](N=C=O)c1ccccc1, C10H9NO

Vibrational wavenumbers, cm⁻¹: 15, 28, 64, 90, 147, 230, 263, 331, 348, 409, 514, 562, 578, 592, 625, 656, 703, 713, 779, 848, 860, 908, 933, 951, 986, 991, 1010, 1017, 1020, 1050, 1101, 1116, 1175, 1198, 1223, 1280, 1319, 1341, 1348, 1372, 1442, 1454, 1490, 1532, 1636, 1653, 1695, 2314, 3037, 3156, 3171, 3174, 3180, 3190, 3200, 3210, 3253
Zero-point energy: 434 kJ/mol
Entropy at 298.15 K (vibrations below 60 cm^-1 counted as 60): 433.9 J/(mol K)
Rotational constants (GHz): 1.322, 0.730, 0.588

21
C=C[C@@H](N=C=O)c1ccccc1
C -0.781 0.145 1.648
C -0.030 2.386 0.190
C -0.571 2.536 1.464
C -0.242 -0.010 0.375
H 1.063 -2.076 -2.648
H -0.515 -1.950 -3.612
C 0.002 -1.871 -2.668
C 2.359 -1.261 0.271
C -0.948 1.415 2.192
H -1.368 1.526 3.182
C -0.650 -1.536 -1.559
H -1.068 -0.730 2.217
H -0.697 3.524 1.886
H 0.541 1.000 -1.348
H -1.714 -1.332 -1.585
C 0.130 1.119 -0.354
H 0.264 3.257 -0.379
O 3.377 -0.889 0.708
H -0.510 -2.113 0.469
N 1.384 -1.745 -0.248
C -0.027 -1.395 -0.199